**Calculated conformers (gas phase, atoms numbered as in the SMILES, hydrogens last, ±0.1 kcal/mol)**

FC(F)(F)O[C@@H]1CCC[C@@H]1NC[C@@H]1CCCCc2cccnc2C1:

{"conformer": "1", "shape": "F1-C2-O5-C6 176°; C2-O5-C6-C7 -102°; C9-C10-N11-C12 63°; C10-N11-C12-C13 174°; N11-C12-C13-C14 -55°", "relative_energy_kcal_per_mol": 0.00}
{"conformer": "2", "shape": "F1-C2-O5-C6 56°; C2-O5-C6-C7 -100°; C9-C10-N11-C12 61°; C10-N11-C12-C13 103°; N11-C12-C13-C14 -57°", "relative_energy_kcal_per_mol": 1.55}
{"conformer": "3", "shape": "F1-C2-O5-C6 -64°; C2-O5-C6-C7 -101°; C9-C10-N11-C12 71°; C10-N11-C12-C13 93°; N11-C12-C13-C14 -160°", "relative_energy_kcal_per_mol": 1.89}
{"conformer": "4", "shape": "F1-C2-O5-C6 61°; C2-O5-C6-C7 -123°; C9-C10-N11-C12 78°; C10-N11-C12-C13 -92°; N11-C12-C13-C14 -58°", "relative_energy_kcal_per_mol": 2.50}
{"conformer": "5", "shape": "F1-C2-O5-C6 176°; C2-O5-C6-C7 -92°; C9-C10-N11-C12 152°; C10-N11-C12-C13 -82°; N11-C12-C13-C14 -63°", "relative_energy_kcal_per_mol": 2.56}

FC(F)(F)O[C@@H]1CCC[C@H]1NC[C@H]1CCCCc2cccnc2C1:

{"conformer": "1", "shape": "F1-C2-O5-C6 65°; C2-O5-C6-C7 -135°; C9-C10-N11-C12 -145°; C10-N11-C12-C13 -72°; N11-C12-C13-C14 175°", "relative_energy_kcal_per_mol": 0.00}
{"conformer": "2", "shape": "F1-C2-O5-C6 -65°; C2-O5-C6-C7 -90°; C9-C10-N11-C12 -69°; C10-N11-C12-C13 172°; N11-C12-C13-C14 169°", "relative_energy_kcal_per_mol": 1.04}
{"conformer": "3", "shape": "F1-C2-O5-C6 -66°; C2-O5-C6-C7 -96°; C9-C10-N11-C12 -72°; C10-N11-C12-C13 179°; N11-C12-C13-C14 64°", "relative_energy_kcal_per_mol": 2.02}
{"conformer": "4", "shape": "F1-C2-O5-C6 65°; C2-O5-C6-C7 -146°; C9-C10-N11-C12 -165°; C10-N11-C12-C13 58°; N11-C12-C13-C14 53°", "relative_energy_kcal_per_mol": 2.38}
{"conformer": "5", "shape": "F1-C2-O5-C6 176°; C2-O5-C6-C7 -161°; C9-C10-N11-C12 -70°; C10-N11-C12-C13 -172°; N11-C12-C13-C14 -65°", "relative_energy_kcal_per_mol": 4.12}

C#CCCOC(=O)/C=C/c1ccco1:

{"conformer": "1", "shape": "C2-C3-C4-O5 175°; C3-C4-O5-C6 81°; C4-O5-C6-O7 0°; O5-C6-C8-C9 180°; C8-C9-C10-C11 -180°", "relative_energy_kcal_per_mol": 0.00}
{"conformer": "2", "shape": "C2-C3-C4-O5 -180°; C3-C4-O5-C6 180°; C4-O5-C6-O7 0°; O5-C6-C8-C9 -180°; C8-C9-C10-C11 -180°", "relative_energy_kcal_per_mol": 0.27}
{"conformer": "3", "shape": "C2-C3-C4-O5 -62°; C3-C4-O5-C6 -80°; C4-O5-C6-O7 -1°; O5-C6-C8-C9 178°; C8-C9-C10-C11 179°", "relative_energy_kcal_per_mol": 0.42}
{"conformer": "4", "shape": "C2-C3-C4-O5 174°; C3-C4-O5-C6 81°; C4-O5-C6-O7 0°; O5-C6-C8-C9 0°; C8-C9-C10-C11 -180°", "relative_energy_kcal_per_mol": 0.77}
{"conformer": "5", "shape": "C2-C3-C4-O5 60°; C3-C4-O5-C6 80°; C4-O5-C6-O7 2°; O5-C6-C8-C9 4°; C8-C9-C10-C11 -179°", "relative_energy_kcal_per_mol": 0.95}

C#CCCOC(=O)/C=C\c1ccco1:

{"conformer": "1", "shape": "C2-C3-C4-O5 175°; C3-C4-O5-C6 81°; C4-O5-C6-O7 0°; O5-C6-C8-C9 178°; C8-C9-C10-C11 1°", "relative_energy_kcal_per_mol": 0.00}
{"conformer": "2", "shape": "C2-C3-C4-O5 -180°; C3-C4-O5-C6 179°; C4-O5-C6-O7 0°; O5-C6-C8-C9 177°; C8-C9-C10-C11 2°", "relative_energy_kcal_per_mol": 0.24}
{"conformer": "3", "shape": "C2-C3-C4-O5 62°; C3-C4-O5-C6 80°; C4-O5-C6-O7 0°; O5-C6-C8-C9 -178°; C8-C9-C10-C11 -1°", "relative_energy_kcal_per_mol": 0.43}

CN(C)[C@@H]1CO[C@H](Br)C1:

{"conformer": "1", "shape": "C1-N2-C4-C5 -59°", "relative_energy_kcal_per_mol": 0.00}
{"conformer": "2", "shape": "C1-N2-C4-C5 70°", "relative_energy_kcal_per_mol": 0.45}
{"conformer": "3", "shape": "C1-N2-C4-C5 -71°", "relative_energy_kcal_per_mol": 1.24}
{"conformer": "4", "shape": "C1-N2-C4-C5 62°", "relative_energy_kcal_per_mol": 3.71}
{"conformer": "5", "shape": "C1-N2-C4-C5 -74°", "relative_energy_kcal_per_mol": 4.04}

N[C@@H]1C[C@@H]1C[C@H]1CO[C@@]2(OC(F)(F)F)C[C@@H]2C1:

{"conformer": "1", "shape": "H18-N1-C2-C3 164°; C3-C4-C5-C6 -152°; C4-C5-C6-C7 168°; O8-C9-O10-C11 82°; C9-O10-C11-F12 68°", "relative_energy_kcal_per_mol": 0.00}
{"conformer": "2", "shape": "H18-N1-C2-C3 165°; C3-C4-C5-C6 -168°; C4-C5-C6-C7 63°; O8-C9-O10-C11 72°; C9-O10-C11-F12 48°", "relative_energy_kcal_per_mol": 0.23}
{"conformer": "3", "shape": "H18-N1-C2-C3 -83°; C3-C4-C5-C6 96°; C4-C5-C6-C7 170°; O8-C9-O10-C11 73°; C9-O10-C11-F12 166°", "relative_energy_kcal_per_mol": 1.01}
{"conformer": "4", "shape": "H18-N1-C2-C3 163°; C3-C4-C5-C6 -171°; C4-C5-C6-C7 -74°; O8-C9-O10-C11 73°; C9-O10-C11-F12 49°", "relative_energy_kcal_per_mol": 1.84}